# Proton affinities of NS(=O)(=O)c1ccc2nsnc2c1 (calculated, gas phase, 298.15 K, ±0.6 kcal/mol)

{"ion_formed": "NS(=O)(=O)c1ccc2ns[nH+]c2c1", "atom": "N", "proton_affinity_kcal_per_mol": 200.7}
{"ion_formed": "NS(=O)(=O)c1ccc2[nH+]snc2c1", "atom": "N", "proton_affinity_kcal_per_mol": 200.4}
{"ion_formed": "NS(=O)(=[OH+])c1ccc2nsnc2c1", "atom": "O", "proton_affinity_kcal_per_mol": 191.7}